Calculated heats of reaction (gas phase, 298.15 K, ±0.8 kcal/mol)

{"reaction": "CC(=O)c1ccc(P(C)C)cc1Cl + Cl = CC(=O)c1ccc(P(C)C)cc1 + ClCl", "type": "reverse of the chlorination of the aromatic ring", "reaction_enthalpy_kcal_per_mol": 25.3, "delta_g_kcal_per_mol": 24.5}
{"reaction": "CP(C)c1ccc(C(C)(O)O)cc1 = CC(=O)c1ccc(P(C)C)cc1 + O", "type": "reverse of the hydration of the carbonyl group", "reaction_enthalpy_kcal_per_mol": 3.0, "delta_g_kcal_per_mol": -8.9}
{"reaction": "CN(CS(C)=O)C(Cl)Cc1ccc(C#N)cc1 = CN(C=Cc1ccc(C#N)cc1)CS(C)=O + Cl", "type": "reverse of the addition of hydrogen chloride to the C=C bond", "reaction_enthalpy_kcal_per_mol": 11.7, "delta_g_kcal_per_mol": 0.8}
{"reaction": "CN(C=Cc1ccc(C#N)c([N+](=O)[O-])c1)CS(C)=O + O = CN(C=Cc1ccc(C#N)cc1)CS(C)=O + O[N+](=O)[O-]", "type": "reverse of the nitration of the aromatic ring with nitric acid", "reaction_enthalpy_kcal_per_mol": 24.6, "delta_g_kcal_per_mol": 23.1}
{"reaction": "COC(O)(CCF)OCCl + Cl = COC(O)(CCF)OC + ClCl", "type": "reverse of the chlorination of a saturated carbon", "reaction_enthalpy_kcal_per_mol": 30.7, "delta_g_kcal_per_mol": 29.5}
{"reaction": "CCCF + COC(O)OC = COC(O)(CCF)OC + C", "type": "reverse of the exchange of groups with methane", "reaction_enthalpy_kcal_per_mol": -7.2, "delta_g_kcal_per_mol": -4.4}
{"reaction": "CN(C)c1c(Cl)cncc1C(=O)O + Cl = CN(C)c1ccncc1C(=O)O + ClCl", "type": "reverse of the chlorination of the aromatic ring", "reaction_enthalpy_kcal_per_mol": 25.9, "delta_g_kcal_per_mol": 25.7}
{"reaction": "CN(C)c1ccnc(Cl)c1C(=O)O + Cl = CN(C)c1ccncc1C(=O)O + ClCl", "type": "reverse of the chlorination of the aromatic ring", "reaction_enthalpy_kcal_per_mol": 25.9, "delta_g_kcal_per_mol": 26.1}
{"reaction": "COc1nc(NC(C)=O)oc1Cl + Cl = COc1coc(NC(C)=O)n1 + ClCl", "type": "reverse of the chlorination of the aromatic ring", "reaction_enthalpy_kcal_per_mol": 23.6, "delta_g_kcal_per_mol": 23.7}
{"reaction": "CC(=O)Nc1nc(OCCl)co1 + Cl = COc1coc(NC(C)=O)n1 + ClCl", "type": "reverse of the chlorination of a saturated carbon", "reaction_enthalpy_kcal_per_mol": 29.9, "delta_g_kcal_per_mol": 29.3}
{"reaction": "CC(=O)NCCC(CC(C)=NO)C(C)C + O = CC(=O)CC(CCNC(C)=O)C(C)C + NO", "type": "reverse of the oxime formation", "reaction_enthalpy_kcal_per_mol": 7.8, "delta_g_kcal_per_mol": 5.9}
{"reaction": "COC(C)(O)CC(CCNC(C)=O)C(C)C = CC(=O)CC(CCNC(C)=O)C(C)C + CO", "type": "reverse of the addition of methanol to the carbonyl group", "reaction_enthalpy_kcal_per_mol": 3.7, "delta_g_kcal_per_mol": -9.6}